Computed reaction enthalpies from bond strengths (isolated molecules, 298.15 K, bond dissociation enthalpies in kcal/mol, from a machine-learned potential, ±0.5 kcal/mol):

CCNc1cccc(F)c1 + BrBr → Fc1cccc(NCBr)c1 + CBr: ΔH -7.7 kcal/mol
  broken: C-C in CCNc1cccc(F)c1 81.4, Br-Br in BrBr 46.0
  formed: C-Br in Fc1cccc(NCBr)c1 64.9, C-Br in CBr 70.2